Tautomers (computed, gas phase, 298.15 K, ±1.5 to 4 kJ/mol)

tautomer A	tautomer B	ΔH (A to B) (kJ/mol)	ΔG (A to B) (kJ/mol)	B at equilibrium (%)
CP(C)SC1(Cl)CC1N=CC(=O)C1=NNC(=C(O)O)C=C1	CP(C)SC1(Cl)CC1NCC(=O)c1ccc(C(=O)O)nn1	-173	-170	>99
CP(C)SC1(Cl)CC1N=CC(=O)C1=CC=C(C(=O)O)NN1	CP(C)SC1(Cl)CC1NCC(=O)c1ccc(C(=O)O)nn1	-114	-112	>99
CP(C)SC1(Cl)CC1N=CC(=O)C1=NNC(C(=O)O)C=C1	CP(C)SC1(Cl)CC1NCC(=O)c1ccc(C(=O)O)nn1	-97	-96	>99
CP(C)SC1(Cl)CC1N=CC(=O)C1C=CC(C(=O)O)=NN1	CP(C)SC1(Cl)CC1NCC(=O)c1ccc(C(=O)O)nn1	-74	-73	>99
CP(C)c1n[nH]nc1Cl	CP(C)c1[nH]nnc1Cl	7	7	5
CP(C)c1nn[nH]c1Cl	CP(C)c1[nH]nnc1Cl	-11	-10	99
CP(C)c1c(C#N)c(CN)c(C=O)c(Cl)c1SCOc1nnn[nH]1	CP(C)c1c(C#N)c(CN)c(C=O)c(Cl)c1SCOc1nn[nH]n1	-19	-19	>99
CP(C)C1C(=O)N=C(Cl)N=C1NC(=O)c1ccc(C(N)=O)nc1	CP(C)c1c(O)nc(Cl)nc1NC(=O)c1ccc(C(N)=O)nc1	-55	-53	>99
CP(C)C1C(O)=NC(Cl)=NC1=NC(=O)c1ccc(C(=N)O)nc1	CP(C)c1c(O)nc(Cl)nc1NC(=O)c1ccc(C(N)=O)nc1	-155	-154	>99
CP(C)c1c(NC(=O)c2ccc(C(=N)O)nc2)nc(Cl)[nH]c1=O	CP(C)c1c(O)nc(Cl)nc1NC(=O)c1ccc(C(N)=O)nc1	-57	-56	>99
CP(C)c1c(O)nc(Cl)nc1N=C(O)c1ccc(C(=N)O)nc1	CP(C)c1c(O)nc(Cl)nc1NC(=O)c1ccc(C(N)=O)nc1	-71	-71	>99
CP(C)c1cnc[nH]1	CP(C)c1c[nH]cn1	-2	-2	70
CP(C)c1cnn[nH]1	CP(C)c1c[nH]nn1	-1	-1	59
CP(C)c1cn[nH]n1	CP(C)c1c[nH]nn1	10	10	2